Computed tautomeric equilibria (gas phase, 298.15 K, ±2 kJ/mol)

| tautomer A | tautomer B | ΔH (A to B) (kJ/mol) | ΔG (A to B) (kJ/mol) |
| --- | --- | --- | --- |
| CCC1CCC(=CO)C(N(C)C)C1 | CCC1CCC(C=O)C(N(C)C)C1 | -41 | -44 |
| CCC1CCC(=CO)CC1Br | CCC1CCC(C=O)CC1Br | -34 | -34 |
| CCC1CCC(Cl)C(=[N+]([O-])O)C1 | CCC1CCC(Cl)C([N+](=O)[O-])C1 | -50 | -50 |
| C=C(O)OC1CCC(CC)CC1OC | CCC1CCC(OC(C)=O)C(OC)C1 | -118 | -119 |
| CN(C)C1CCC(C#N)CC1C(=N)O | CN(C)C1CCC(C#N)CC1C(N)=O | -43 | -45 |
| CN(C)C1CCC(C#N)CC1=C(N)O | CN(C)C1CCC(C#N)CC1C(N)=O | -86 | -85 |